Acidities, calculated (isolated molecules, 298.15 K, ±3 kJ/mol)

**O=C(NC12CCCC1CC2)c1cccc2ccccc12**

ion formed: atom; deprotonation enthalpy (kJ/mol)
- O=C([N-]C12CCCC1CC2)c1cccc2ccccc12: N; 1464.7

**O=C(NC12CCCCC1CNCC2)c1ccncn1**

- O=C([N-]C12CCCCC1CNCC2)c1ccncn1: N; 1467.5
- O=C(NC12CCCCC1C[N-]CC2)c1ccncn1: N; 1606.3

**O=C(NC12CCNC1CCCO2)c1cnncn1**

- O=C([N-]C12CCNC1CCCO2)c1cnncn1: N; 1414.4
- O=C(NC12CC[N-]C1CCCO2)c1cnncn1: N; 1547.0

**O=C(NC12CCNC1CCNC2)C1CS1**

- O=C([N-]C12CCNC1CCNC2)C1CS1: N; 1456.2
- O=C(NC12CCNC1CCNC2)[C-]1CS1: C; 1555.2
- O=C(NC12CCNC1CC[N-]C2)C1CS1: N; 1568.0
- O=C(NC12CC[N-]C1CCNC2)C1CS1: N; 1582.5

**O=C(NC12NCCCC1CN2)c1ccnc(Oc2ccon2)c1**

- O=C([N-]C12NCCCC1CN2)c1ccnc(Oc2ccon2)c1: N; 1409.7
- O=C(NC12[N-]CC1CCCN2)c1ccnc(Oc2ccon2)c1: N; 1533.6
- O=C(NC12[N-]CCCC1CN2)c1ccnc(Oc2ccon2)c1: N; 1535.0